## Vibrations, computed (gas phase, harmonic)

### Fc1cc(S)n[nH]1, C3H3FN2S

Frequencies (harmonic, cm-1): 165, 181, 235, 342, 439, 444, 456, 659, 680, 708, 772, 916, 966, 1052, 1123, 1154, 1300, 1419, 1428, 1541, 1636, 2714, 3291, 3692
Zero-point energy: 163 kJ/mol
Entropy at 298.15 K (vibrations below 60 cm^-1 counted as 60): 334.9 J/(mol K)
Rotational constants (GHz): 7.409, 1.295, 1.102

### NC(=O)c1cccc(C(=O)CC=O)c1, C10H9NO3

Frequencies (harmonic, cm-1): 40, 57, 67, 88, 131, 141, 174, 219, 267, 340, 373, 383, 416, 425, 472, 492, 523, 571, 598, 625, 687, 702, 721, 772, 842, 843, 909, 934, 956, 976, 1017, 1020, 1059, 1087, 1090, 1115, 1159, 1181, 1189, 1270, 1299, 1334, 1360, 1397, 1417, 1454, 1476, 1526, 1631, 1634, 1657, 1732, 1758, 1773, 2966, 3078, 3148, 3195, 3210, 3216, 3218, 3594, 3724
Zero-point energy: 459 kJ/mol
Entropy at 298.15 K (vibrations below 60 cm^-1 counted as 60): 473.8 J/(mol K)
Rotational constants (GHz): 0.996, 0.528, 0.358

### CS[C@@]1(NC(C)=O)CC[C@@H](S(N)(=O)=O)C[C@]1(C)SC, C11H22N2O3S3

Frequencies (harmonic, cm-1): 29, 45, 54, 66, 68, 93, 96, 136, 139, 150, 172, 179, 193, 202, 212, 220, 229, 240, 260, 266, 275, 296, 320, 334, 356, 382, 394, 408, 433, 440, 447, 472, 508, 524, 540, 579, 601, 617, 637, 646, 715, 737, 742, 788, 816, 882, 891, 928, 939, 969, 975, 981, 988, 990, 995, 1010, 1035, 1054, 1059, 1086, 1097, 1116, 1143, 1147, 1172, 1176, 1212, 1220, 1251, 1286, 1309, 1313, 1327, 1349, 1360, 1380, 1382, 1396, 1400, 1405, 1422, 1471, 1475, 1476, 1483, 1489, 1493, 1497, 1498, 1506, 1511, 1513, 1553, 1593, 1746, 3043, 3044, 3047, 3053, 3054, 3054, 3059, 3062, 3113, 3115, 3119, 3129, 3130, 3135, 3138, 3139, 3144, 3163, 3178, 3540, 3610, 3653
Zero-point energy: 890 kJ/mol
Entropy at 298.15 K (vibrations below 60 cm^-1 counted as 60): 649.4 J/(mol K)
Rotational constants (GHz): 0.463, 0.210, 0.176

### Fc1ccc(-c2cc(-c3ccco3)[nH]n2)cc1, C13H9FN2O

Frequencies (harmonic, cm-1): 3, 36, 63, 66, 109, 162, 211, 237, 322, 365, 405, 419, 431, 438, 516, 520, 551, 602, 628, 643, 655, 696, 704, 735, 746, 801, 818, 828, 833, 858, 882, 899, 905, 957, 968, 985, 999, 1032, 1034, 1066, 1102, 1113, 1125, 1176, 1187, 1202, 1244, 1264, 1273, 1303, 1316, 1324, 1400, 1409, 1458, 1481, 1485, 1538, 1572, 1592, 1643, 1663, 1680, 3194, 3206, 3217, 3219, 3262, 3268, 3272, 3297, 3678
Zero-point energy: 510 kJ/mol
Entropy at 298.15 K (vibrations below 60 cm^-1 counted as 60): 483.0 J/(mol K)
Rotational constants (GHz): 2.165, 0.172, 0.159